# Reaction thermochemistry (computed, gas phase, 298.15 K, from a machine-learned potential, ±2 kJ/mol)

reaction: type; reaction enthalpy (kJ/mol); ΔG (kJ/mol)
CS(=O)C1=CC1C(F)F + C (methane) = CC1C=C1S(C)=O + FCF: exchange of groups with methane; 36.0; 28.1
CS(=O)C1=CC1C(F)F + [H][H] (hydrogen) = CS(=O)C1CC1C(F)F: hydrogenation of the C=C bond; -241.5; -200.6
CS(=O)C1=CC1C(F)F + O (water) = CS(=O)C1(O)CC1C(F)F: addition of water to the C=C bond; -160.0; -108.5
CS(=O)C1=CC1C(F)F + Cl (hydrogen chloride) = CS(=O)C1(Cl)CC1C(F)F: addition of hydrogen chloride to the C=C bond; -164.9; -115.6
CS(=O)C1=CC1C(F)F + ClCl (chlorine) = O=S(CCl)C1=CC1C(F)F + Cl (hydrogen chloride): chlorination of a saturated carbon; -98.5; -95.6
CS(=O)C1=CC1C(F)F + Br (hydrogen bromide) = CS(=O)C1C(Br)C1C(F)F: addition of hydrogen bromide to the C=C bond; -168.2; -119.7
CS(=O)C1=CC1C(F)F + Cl (hydrogen chloride) = CS(=O)C1C(Cl)C1C(F)F: addition of hydrogen chloride to the C=C bond; -158.1; -110.0
CS(=O)C1=CC1C(F)F + BrBr (bromine) = CS(=O)C1(Br)C(Br)C1C(F)F: addition of bromine to the C=C bond; -199.7; -147.7
CSC1=CC1 + Br (hydrogen bromide) = CSC1(Br)CC1: addition of hydrogen bromide to the C=C bond; -154.2; -105.9
CSC1=CC1 + O (water) = CSC1(O)CC1: addition of water to the C=C bond; -137.3; -87.0
CSC1=CC1 + O (water) = CSC1CC1O: addition of water to the C=C bond; -126.7; -76.1
CSC1=CC1 + ClCl (chlorine) = CSC1=CC1Cl + Cl (hydrogen chloride): chlorination of a saturated carbon; -141.5; -140.4
CSC1=CC1 + BrBr (bromine) = CSC1(Br)CC1Br: addition of bromine to the C=C bond; -189.7; -138.7
CSC1=CC1 + Br (hydrogen bromide) = CSC1CC1Br: addition of hydrogen bromide to the C=C bond; -150.5; -103.9
CSC1=CC1 + ClCl (chlorine) = ClCSC1=CC1 + Cl (hydrogen chloride): chlorination of a saturated carbon; -107.4; -105.5
CSC1=CC1 + OO (hydrogen peroxide) = CS(=O)C1=CC1 + O (water): oxidation of the sulfur atom with hydrogen peroxide; -188.5; -183.3
CSC1C=C1CCl + Cl (hydrogen chloride) = CSC1CC1(Cl)CCl: addition of hydrogen chloride to the C=C bond; -156.2; -106.8
CSC1C=C1CCl + O (water) = CSC1CC1(O)CCl: addition of water to the C=C bond; -154.2; -100.6
CSC1C=C1CCl + O (water) = CSC1C(O)C1CCl: addition of water to the C=C bond; -139.5; -88.5
CSC1C=C1CCl + ClCl (chlorine) = CSC1C=C1C(Cl)Cl + Cl (hydrogen chloride): chlorination of a saturated carbon; -104.9; -102.0
CSC1C=C1CCl + Cl (hydrogen chloride) = CSC1C(Cl)C1CCl: addition of hydrogen chloride to the C=C bond; -152.9; -104.8
CSC1C=C1CCl + Br (hydrogen bromide) = CSC1C(Br)C1CCl: addition of hydrogen bromide to the C=C bond; -160.5; -111.0
CSC1C=C1CCl + OO (hydrogen peroxide) = CS(=O)C1C=C1CCl + O (water): oxidation of the sulfur atom with hydrogen peroxide; -225.8; -217.9
CSC1C=C1CCl + Br (hydrogen bromide) = CSC1CC1(Br)CCl: addition of hydrogen bromide to the C=C bond; -165.7; -114.3
CSC1C=C1NC(C)=O + O (water) = CC(=O)O (acetic acid) + CSC1C=C1N: hydrolysis of the C(=O)-N bond; 4.9; -2.1
CSC1C=C1NC(C)=O + O (water) = CSC1C(O)C1NC(C)=O: addition of water to the C=C bond; -127.3; -77.0
CSC1C=C1NC(C)=O + ClCl (chlorine) = CSC1(Cl)C=C1NC(C)=O + Cl (hydrogen chloride): chlorination of a saturated carbon; -135.8; -132.7
CSC1C=C1NC(C)=O + O (water) = CSC1CC1(O)NC(C)=O: addition of water to the C=C bond; -151.7; -101.2
CSC1C=C1NC(C)=O + [H][H] (hydrogen) = CSC1CC1NC(C)=O: hydrogenation of the C=C bond; -211.2; -174.3
CSC1C=C1NC(C)=O + ClCl (chlorine) = CSC1C=C1NC(=O)CCl + Cl (hydrogen chloride): chlorination of a saturated carbon; -104.2; -102.1
CSC1C=C1NC(C)=O + Cl (hydrogen chloride) = CSC1C(Cl)C1NC(C)=O: addition of hydrogen chloride to the C=C bond; -132.7; -87.9
CSC1C=C1NC(C)=O + Br (hydrogen bromide) = CSC1CC1(Br)NC(C)=O: addition of hydrogen bromide to the C=C bond; -151.1; -102.6